Calculated reaction thermochemistry (isolated molecules, 298.15 K, ±0.02 to 0.05 eV)

reaction: type; ΔH (eV)
CSC(C)CC(N)=O + water, O ⇌ CSC(C)CC(=O)O + ammonia, N: hydrolysis of the C(=O)-N bond; 0.051
CSC(C)CC(N)=O + chlorine, ClCl ⇌ CSC(CCl)CC(N)=O + hydrogen chloride, Cl: chlorination of a saturated carbon; -1.231
CSC(C)CC(N)=O + methane, C ⇌ CCC(N)=O + CCSC: exchange of groups with methane; 0.220
CSC(C)CC(N)=O + chlorine, ClCl ⇌ CC(CC(N)=O)SCCl + hydrogen chloride, Cl: chlorination of a saturated carbon; -1.198
CSC(C)CC(N)=O + methane, C ⇌ ethane, CC + CSCCC(N)=O: exchange of groups with methane; 0.209
CSC(C)CC(N)=O + hydrogen peroxide, OO ⇌ CC(CC(N)=O)S(C)=O + water, O: oxidation of the sulfur atom with hydrogen peroxide; -2.357
CC(=O)C1CCCCC1C(N)=O + water, O ⇌ CC(=O)C1CCCCC1C(=O)O + ammonia, N: hydrolysis of the C(=O)-N bond; 0.053
CC(=O)C1CCCCC1C(N)=O + chlorine, ClCl ⇌ CC(=O)C1CCC(Cl)CC1C(N)=O + hydrogen chloride, Cl: chlorination of a saturated carbon; -1.382
CC(=O)C1CCCCC1C(N)=O + hydrogen, [H][H] ⇌ CC(O)C1CCCCC1C(N)=O: hydrogenation of the C=O bond; -0.539
CC(=O)C1CCCCC1C(N)=O + methylamine, CN ⇌ CN=C(C)C1CCCCC1C(N)=O + water, O: imine formation with methylamine; 0.030
CC(=O)C1CCCCC1C(N)=O + chlorine, ClCl ⇌ NC(=O)C1CCCCC1C(=O)CCl + hydrogen chloride, Cl: chlorination of a saturated carbon; -1.112
CC(=O)C1CCCCC1C(N)=O + hydrogen cyanide, C#N ⇌ CC(O)(C#N)C1CCCCC1C(N)=O: addition of hydrogen cyanide to the carbonyl group; -0.470
CC(=O)C1CCCCC1C(N)=O + methane, C ⇌ ethane, CC + NC(=O)C1CCCCC1C=O: exchange of groups with methane; 0.449
CC(=O)C1CCCCC1C(N)=O + water, O ⇌ CC(O)(O)C1CCCCC1C(N)=O: hydration of the carbonyl group; -0.195
CCc1ccc(S(C)(=O)=O)s1 + chlorine, ClCl ⇌ CCc1sc(S(C)(=O)=O)cc1Cl + hydrogen chloride, Cl: chlorination of the aromatic ring; -1.214
CCc1ccc(S(C)(=O)=O)s1 + methane, C ⇌ ethane, CC + Cc1ccc(S(C)(=O)=O)s1: exchange of groups with methane; 0.118
CCc1ccc(S(C)(=O)=O)s1 + nitric acid, O[N+](=O)[O-] ⇌ CCc1sc(S(C)(=O)=O)cc1[N+](=O)[O-] + water, O: nitration of the aromatic ring with nitric acid; -1.186
CCc1ccc(S(C)(=O)=O)s1 + chlorine, ClCl ⇌ CCc1cc(Cl)c(S(C)(=O)=O)s1 + hydrogen chloride, Cl: chlorination of the aromatic ring; -1.125
CCc1ccc(S(C)(=O)=O)s1 + chlorine, ClCl ⇌ CCc1ccc(S(=O)(=O)CCl)s1 + hydrogen chloride, Cl: chlorination of a saturated carbon; -0.998
CCc1ccc(S(C)(=O)=O)s1 + chlorine, ClCl ⇌ CS(=O)(=O)c1ccc(CCCl)s1 + hydrogen chloride, Cl: chlorination of a saturated carbon; -1.208
CCc1ccc(S(C)(=O)=O)s1 + nitric acid, O[N+](=O)[O-] ⇌ CCc1cc([N+](=O)[O-])c(S(C)(=O)=O)s1 + water, O: nitration of the aromatic ring with nitric acid; -1.027
CN1CCN=N1 + chlorine, ClCl ⇌ ClCN1CCN=N1 + hydrogen chloride, Cl: chlorination of a saturated carbon; -1.351
CN1CCN=N1 + chlorine, ClCl ⇌ CN1CC(Cl)N=N1 + hydrogen chloride, Cl: chlorination of a saturated carbon; -1.236
CSN1CCC(C(F)(F)F)CC1 + chlorine, ClCl ⇌ CSN1CCC(C(F)(F)F)CC1Cl + hydrogen chloride, Cl: chlorination of a saturated carbon; -1.663
CSN1CCC(C(F)(F)F)CC1 + methane, C ⇌ CSN1CCC(C)CC1 + fluoroform, FC(F)F: exchange of groups with methane; 0.246
CSN1CCC(C(F)(F)F)CC1 + chlorine, ClCl ⇌ CSN1CCC(C(F)(F)F)C(Cl)C1 + hydrogen chloride, Cl: chlorination of a saturated carbon; -1.292
CC(=O)NCOC(=O)c1cccc(C(C)(C)C)c1 + nitric acid, O[N+](=O)[O-] ⇌ CC(=O)NCOC(=O)c1ccc([N+](=O)[O-])c(C(C)(C)C)c1 + water, O: nitration of the aromatic ring with nitric acid; -0.991
CC(=O)NCOC(=O)c1cccc(C(C)(C)C)c1 + nitric acid, O[N+](=O)[O-] ⇌ CC(=O)NCOC(=O)c1cccc(C(C)(C)C)c1[N+](=O)[O-] + water, O: nitration of the aromatic ring with nitric acid; -0.794
CC(=O)NCOC(=O)c1cccc(C(C)(C)C)c1 + methane, C ⇌ CC(=O)NCOC(=O)c1cccc(C)c1 + isobutane, CC(C)C: exchange of groups with methane; 0.142
CC(=O)NCOC(=O)c1cccc(C(C)(C)C)c1 + chlorine, ClCl ⇌ CC(=O)NCOC(=O)c1cccc(C(C)(C)C)c1Cl + hydrogen chloride, Cl: chlorination of the aromatic ring; -0.837
CC(=O)NCOC(=O)c1cccc(C(C)(C)C)c1 + chlorine, ClCl ⇌ CC(=O)NCOC(=O)c1cc(C(C)(C)C)ccc1Cl + hydrogen chloride, Cl: chlorination of the aromatic ring; -1.050
CC(=O)NCOC(=O)c1cccc(C(C)(C)C)c1 + chlorine, ClCl ⇌ CC(=O)NC(Cl)OC(=O)c1cccc(C(C)(C)C)c1 + hydrogen chloride, Cl: chlorination of a saturated carbon; -1.125
CC(=O)NCOC(=O)c1cccc(C(C)(C)C)c1 + water, O ⇌ acetic acid, CC(=O)O + CC(C)(C)c1cccc(C(=O)OCN)c1: hydrolysis of the C(=O)-N bond; 0.132
CC(=O)NCOC(=O)c1cccc(C(C)(C)C)c1 + water, O ⇌ CC(=O)NCO + CC(C)(C)c1cccc(C(=O)O)c1: hydrolysis of the C(=O)-O bond; 0.130
Cc1cccc2cc(C(N)=O)[nH]c12 + nitric acid, O[N+](=O)[O-] ⇌ Cc1cc([N+](=O)[O-])cc2cc(C(N)=O)[nH]c12 + water, O: nitration of the aromatic ring with nitric acid; -1.395
Cc1cccc2cc(C(N)=O)[nH]c12 + chlorine, ClCl ⇌ NC(=O)c1cc2cccc(CCl)c2[nH]1 + hydrogen chloride, Cl: chlorination of a saturated carbon; -1.185
Cc1cccc2cc(C(N)=O)[nH]c12 + chlorine, ClCl ⇌ Cc1cc(Cl)cc2cc(C(N)=O)[nH]c12 + hydrogen chloride, Cl: chlorination of the aromatic ring; -1.272
Cc1cccc2cc(C(N)=O)[nH]c12 + nitric acid, O[N+](=O)[O-] ⇌ Cc1c([N+](=O)[O-])ccc2cc(C(N)=O)[nH]c12 + water, O: nitration of the aromatic ring with nitric acid; -1.241
CC(=O)Oc1ccc(C(N)=O)o1 + chlorine, ClCl ⇌ CC(=O)Oc1oc(C(N)=O)cc1Cl + hydrogen chloride, Cl: chlorination of the aromatic ring; -1.072
CC(=O)Oc1ccc(C(N)=O)o1 + nitric acid, O[N+](=O)[O-] ⇌ CC(=O)Oc1oc(C(N)=O)cc1[N+](=O)[O-] + water, O: nitration of the aromatic ring with nitric acid; -1.103
CC(=O)Oc1ccc(C(N)=O)o1 + chlorine, ClCl ⇌ CC(=O)Oc1cc(Cl)c(C(N)=O)o1 + hydrogen chloride, Cl: chlorination of the aromatic ring; -1.051
CC(=O)Oc1ccc(C(N)=O)o1 + water, O ⇌ acetic acid, CC(=O)O + NC(=O)c1ccc(O)o1: hydrolysis of the C(=O)-O bond; -0.111
CC(=O)Oc1ccc(C(N)=O)o1 + methane, C ⇌ ethane, CC + NC(=O)c1ccc(OC=O)o1: exchange of groups with methane; 0.463
CC(=O)Oc1ccc(C(N)=O)o1 + water, O ⇌ CC(=O)Oc1ccc(C(=O)O)o1 + ammonia, N: hydrolysis of the C(=O)-N bond; 0.131
CC(=O)Oc1ccc(C(N)=O)o1 + nitric acid, O[N+](=O)[O-] ⇌ CC(=O)Oc1cc([N+](=O)[O-])c(C(N)=O)o1 + water, O: nitration of the aromatic ring with nitric acid; -0.989
CC(=O)Oc1ccc(C(N)=O)o1 + chlorine, ClCl ⇌ NC(=O)c1ccc(OC(=O)CCl)o1 + hydrogen chloride, Cl: chlorination of a saturated carbon; -0.949